**Conformers (computed, gas phase, atoms numbered as in the SMILES, hydrogens last, from a machine-learned potential, ±0.4 kJ/mol)**

**Nc1ccc(/C=C(/C2CCC2)C2CC2)cc1**

conformer	shape	ΔE (kJ/mol)
1	H17-N1-C2-C3 26°; C4-C5-C6-C7 145°; C6-C7-C8-C9 -8°; C6-C7-C12-C13 121°	0.00
2	H17-N1-C2-C3 156°; C4-C5-C6-C7 148°; C6-C7-C8-C9 113°; C6-C7-C12-C13 -43°	3.47
3	H17-N1-C2-C3 157°; C4-C5-C6-C7 -38°; C6-C7-C8-C9 112°; C6-C7-C12-C13 -113°	3.60
4	H17-N1-C2-C3 -155°; C4-C5-C6-C7 -146°; C6-C7-C8-C9 103°; C6-C7-C12-C13 45°	7.76
5	H17-N1-C2-C3 -26°; C4-C5-C6-C7 -148°; C6-C7-C8-C9 57°; C6-C7-C12-C13 45°	8.91

**Nc1ccc(/C=C(\C2CCC2)C2CC2)cc1**

conformer	shape	ΔE (kJ/mol)
1	H17-N1-C2-C3 155°; C4-C5-C6-C7 39°; C6-C7-C8-C9 145°; C6-C7-C12-C13 26°	0.00
2	H17-N1-C2-C3 157°; C4-C5-C6-C7 -138°; C6-C7-C8-C9 -109°; C6-C7-C12-C13 -20°	0.58
3	H17-N1-C2-C3 -155°; C4-C5-C6-C7 -42°; C6-C7-C8-C9 -31°; C6-C7-C12-C13 -25°	2.64
4	H17-N1-C2-C3 27°; C4-C5-C6-C7 -137°; C6-C7-C8-C9 142°; C6-C7-C12-C13 -14°	5.93
5	H17-N1-C2-C3 -155°; C4-C5-C6-C7 -57°; C6-C7-C8-C9 -19°; C6-C7-C12-C13 -155°	11.61

**COC(=O)[C@H]1CCC[C@@H]1S(N)(=O)=O**

conformer	shape	ΔE (kJ/mol)
1	C1-O2-C3-O4 1°; O2-C3-C5-C6 87°; C8-C9-S10-N11 -175°; C9-S10-N11-H25 -108°	0.00
2	C1-O2-C3-O4 -1°; O2-C3-C5-C6 85°; C8-C9-S10-N11 68°; C9-S10-N11-H25 109°	1.24
3	C1-O2-C3-O4 0°; O2-C3-C5-C6 84°; C8-C9-S10-N11 -63°; C9-S10-N11-H25 -121°	3.88
4	C1-O2-C3-O4 1°; O2-C3-C5-C6 -69°; C8-C9-S10-N11 -177°; C9-S10-N11-H25 106°	4.71

**FCC/N=C\C1CC1**

conformer	shape	ΔE (kJ/mol)
1	F1-C2-C3-N4 70°; C2-C3-N4-C5 -96°; N4-C5-C6-C7 150°	0.00
2	F1-C2-C3-N4 179°; C2-C3-N4-C5 179°; N4-C5-C6-C7 -146°	0.64

**OCc1ccc(Br)[nH]1**

conformer	shape	ΔE (kJ/mol)
1	H9-O1-C2-C3 57°; O1-C2-C3-C4 -128°	0.00
2	H9-O1-C2-C3 180°; O1-C2-C3-C4 -180°	7.18
3	H9-O1-C2-C3 -42°; O1-C2-C3-C4 -54°	9.97

**O=C(Cc1ccnc(Nc2ccc[nH]2)c1)c1ccncc1**

conformer	shape	ΔE (kJ/mol)
1	O1-C2-C3-C4 -101°; C2-C3-C4-C5 -133°; N7-C8-N9-C10 -2°; C8-N9-C10-C11 -177°; O1-C2-C16-C17 -9°; hydrogen bond N14-H···N7 2.05 Å	0.00
2	O1-C2-C3-C4 -104°; C2-C3-C4-C5 46°; N7-C8-N9-C10 0°; C8-N9-C10-C11 179°; O1-C2-C16-C17 -3°; hydrogen bond N14-H···N7 2.05 Å	1.28
3	O1-C2-C3-C4 -2°; C2-C3-C4-C5 -77°; N7-C8-N9-C10 2°; C8-N9-C10-C11 177°; O1-C2-C16-C17 179°; hydrogen bond N14-H···N7 2.04 Å	4.82